Calculated enthalpies of homolysis (gas phase, 298.15 K, some bonds left out, ±2 kJ/mol)

C1CC1CNCC1CC1:

| bond | radicals formed | enthalpy of homolysis (kJ/mol) |
| --- | --- | --- |
| C-N | [CH2]C1CC1 + [NH]CC1CC1 | 336.5 |
| C-H | [CH](NCC1CC1)C1CC1 + [H] | 380.9 |
| C-C | [CH]1CC1 + [CH2]NCC1CC1 | 381.8 |
| N-H | C1CC1C[N]CC1CC1 + [H] | 395.4 |
| C-H | C1C[C]1CNCC1CC1 + [H] | 449.4 |
| C-H | [CH]1CC1CNCC1CC1 + [H] | 455.6 |

C=CCNCC#N:

| bond | radicals formed | enthalpy of homolysis (kJ/mol) |
| --- | --- | --- |
| C-N | [CH2]C=C + N#CC[NH] | 299.0 |
| C-N | C=CC[NH] + [CH2]C#N | 318.0 |
| C-H | C=C[CH]NCC#N + [H] | 336.5 |
| C-H | C=CCN[CH]C#N + [H] | 353.1 |
| C-C | [CH]=C + [CH2]NCC#N | 398.4 |
| N-H | C=CC[N]CC#N + [H] | 411.5 |
| C-H | C=[C]CNCC#N + [H] | 457.8 |
| C-H | [CH]=CCNCC#N + [H] | 467.7 |
| C-C | [CH2]NCC=C + [C]#N | 471.6 |

C=CCNCC(=O)OC:

| bond | radicals formed | enthalpy of homolysis (kJ/mol) |
| --- | --- | --- |
| C-N | [CH2]C=C + COC(=O)C[NH] | 286.1 |
| C-H | C=C[CH]NCC(=O)OC + [H] | 327.4 |
| C-N | C=CC[NH] + [CH2]C(=O)OC | 333.0 |
| C-H | C=CCN[CH]C(=O)OC + [H] | 335.2 |
| C-C | [CH2]NCC=C + CO[C]=O | 361.1 |
| C-C | [CH]=C + [CH2]NCC(=O)OC | 389.9 |
| N-H | C=CC[N]CC(=O)OC + [H] | 410.3 |
| C-H | [CH2]OC(=O)CNCC=C + [H] | 415.2 |
| C-O | C=CCNC[C]=O + C[O] | 415.9 |
| C-H | C=[C]CNCC(=O)OC + [H] | 454.2 |
| C-H | [CH]=CCNCC(=O)OC + [H] | 464.6 |

C=CCNCC(C)(C)C:

| bond | radicals formed | enthalpy of homolysis (kJ/mol) |
| --- | --- | --- |
| C-N | [CH2]C=C + CC(C)(C)C[NH] | 280.7 |
| C-H | C=C[CH]NCC(C)(C)C + [H] | 320.6 |
| C-C | [CH2]NCC=C + C[C](C)C | 332.7 |
| C-N | C=CC[NH] + [CH2]C(C)(C)C | 350.3 |
| C-C | C=CCNC[C](C)C + [CH3] | 365.2 |
| C-H | C=CCN[CH]C(C)(C)C + [H] | 386.8 |
| C-C | [CH]=C + [CH2]NCC(C)(C)C | 388.1 |
| N-H | C=CC[N]CC(C)(C)C + [H] | 391.7 |
| C-H | [CH2]C(C)(C)CNCC=C + [H] | 426.0 |
| C-H | C=[C]CNCC(C)(C)C + [H] | 453.0 |
| C-H | [CH]=CCNCC(C)(C)C + [H] | 465.9 |

C=CCNCC(C)=O:

| bond | radicals formed | enthalpy of homolysis (kJ/mol) |
| --- | --- | --- |
| C-N | [CH2]C=C + CC(=O)C[NH] | 286.0 |
| C-H | C=CCN[CH]C(C)=O + [H] | 315.7 |
| C-C | [CH2]NCC=C + C[C]=O | 320.9 |
| C-H | C=C[CH]NCC(C)=O + [H] | 325.3 |
| C-N | C=CC[NH] + [CH2]C(C)=O | 327.0 |
| C-C | C=CCNC[C]=O + [CH3] | 352.0 |
| C-C | [CH]=C + [CH2]NCC(C)=O | 388.1 |
| N-H | C=CC[N]CC(C)=O + [H] | 402.6 |
| C-H | [CH2]C(=O)CNCC=C + [H] | 406.2 |
| C-H | C=[C]CNCC(C)=O + [H] | 452.3 |
| C-H | [CH]=CCNCC(C)=O + [H] | 465.1 |

C=CCNCC(F)(F)F:

| bond | radicals formed | enthalpy of homolysis (kJ/mol) |
| --- | --- | --- |
| C-N | [CH2]C=C + [NH]CC(F)(F)F | 291.7 |
| C-H | C=C[CH]NCC(F)(F)F + [H] | 327.4 |
| C-N | C=CC[NH] + [CH2]C(F)(F)F | 356.8 |
| C-H | C=CCN[CH]C(F)(F)F + [H] | 382.9 |
| C-C | [CH2]NCC=C + F[C](F)F | 388.2 |
| C-C | [CH]=C + [CH2]NCC(F)(F)F | 392.0 |
| N-H | C=CC[N]CC(F)(F)F + [H] | 403.0 |
| C-H | C=[C]CNCC(F)(F)F + [H] | 456.5 |
| C-H | [CH]=CCNCC(F)(F)F + [H] | 466.5 |
| C-F | C=CCNC[C](F)F + [F] | 531.8 |

C=CCNCC=O:

| bond | radicals formed | enthalpy of homolysis (kJ/mol) |
| --- | --- | --- |
| C-N | [CH2]C=C + [NH]CC=O | 286.3 |
| C-H | C=CCN[CH]C=O + [H] | 307.6 |
| C-C | [CH2]NCC=C + [CH]=O | 318.9 |
| C-N | C=CC[NH] + [CH2]C=O | 319.6 |
| C-H | C=C[CH]NCC=O + [H] | 331.3 |
| C-H | C=CCNC[C]=O + [H] | 370.0 |
| C-C | [CH]=C + [CH2]NCC=O | 388.3 |
| N-H | C=CC[N]CC=O + [H] | 403.0 |
| C-H | C=[C]CNCC=O + [H] | 452.7 |
| C-H | [CH]=CCNCC=O + [H] | 465.4 |

C=CCNCCC:

| bond | radicals formed | enthalpy of homolysis (kJ/mol) |
| --- | --- | --- |
| C-N | [CH2]C=C + CCC[NH] | 282.2 |
| C-H | C=C[CH]NCCC + [H] | 322.9 |
| C-C | [CH2]NCC=C + [CH2]C | 340.0 |
| C-N | C=CC[NH] + [CH2]CC | 346.8 |
| C-C | [CH2]CNCC=C + [CH3] | 373.8 |
| C-H | C=CCN[CH]CC + [H] | 383.8 |
| C-C | [CH]=C + [CH2]NCCC | 387.4 |
| N-H | C=CC[N]CCC + [H] | 393.9 |
| C-H | C=CCNC[CH]C + [H] | 413.7 |
| C-H | [CH2]CCNCC=C + [H] | 422.4 |
| C-H | C=[C]CNCCC + [H] | 453.2 |
| C-H | [CH]=CCNCCC + [H] | 466.3 |